Conformers, calculated (gas phase, atoms numbered as in the SMILES, hydrogens last, machine-learned potential, ±0.004 eV):

O[C@@H](c1ccccc1)c1cccc2ccccc12

conformer,shape,ΔE (eV)
1,H19-O1-C2-C3 -175°; O1-C2-C3-C4 163°; O1-C2-C9-C10 121°,0.000
2,H19-O1-C2-C3 39°; O1-C2-C3-C4 78°; O1-C2-C9-C10 -12°,0.005
3,H19-O1-C2-C3 55°; O1-C2-C3-C4 33°; O1-C2-C9-C10 -112°,0.046

O=Cc1ccnc(CF)n1

conformer,shape,ΔE (eV)
1,O1-C2-C3-C4 1°; N6-C7-C8-F9 110°,0.000
2,O1-C2-C3-C4 178°; N6-C7-C8-F9 74°,0.180

C=CO[C@@H](/C=C/C1CCC1)C(C)(C)C

conformer,shape,ΔE (eV)
1,C1-C2-O3-C4 -1°; C2-O3-C4-C5 76°; O3-C4-C5-C6 -141°; C5-C6-C7-C8 119°; O3-C4-C11-C12 -63°,0.000
2,C1-C2-O3-C4 -7°; C2-O3-C4-C5 80°; O3-C4-C5-C6 13°; C5-C6-C7-C8 -129°; O3-C4-C11-C12 179°,0.005
3,C1-C2-O3-C4 -6°; C2-O3-C4-C5 80°; O3-C4-C5-C6 13°; C5-C6-C7-C8 115°; O3-C4-C11-C12 179°,0.019
4,C1-C2-O3-C4 -178°; C2-O3-C4-C5 70°; O3-C4-C5-C6 -124°; C5-C6-C7-C8 -128°; O3-C4-C11-C12 -62°,0.026
5,C1-C2-O3-C4 -173°; C2-O3-C4-C5 77°; O3-C4-C5-C6 9°; C5-C6-C7-C8 -12°; O3-C4-C11-C12 179°,0.047